**Computed proton affinity by substituent (gas phase, 298.15 K, machine-learned potential, ±3 kJ/mol)**

| substituent | molecule | product | proton affinity (kJ/mol) |
| --- | --- | --- | --- |
| cyano | N#Cc1cccc(C(=O)Cc2ccccc2)c1 | N#Cc1cccc(C(=[OH+])Cc2ccccc2)c1 | 826 |
| chloro | O=C(Cc1ccccc1)c1cccc(Cl)c1 | [OH+]=C(Cc1ccccc1)c1cccc(Cl)c1 | 876 |
| bromo | O=C(Cc1ccccc1)c1cccc(Br)c1 | [OH+]=C(Cc1ccccc1)c1cccc(Br)c1 | 876 |
| acetyl | CC(=O)c1cccc(C(=O)Cc2ccccc2)c1 | CC(=O)c1cccc(C(=[OH+])Cc2ccccc2)c1 | 883 |
| ethynyl | C#Cc1cccc(C(=O)Cc2ccccc2)c1 | C#Cc1cccc(C(=[OH+])Cc2ccccc2)c1 | 884 |
| methoxy | COc1cccc(C(=O)Cc2ccccc2)c1 | COc1cccc(C(=[OH+])Cc2ccccc2)c1 | 897 |
| methyl | Cc1cccc(C(=O)Cc2ccccc2)c1 | Cc1cccc(C(=[OH+])Cc2ccccc2)c1 | 898 |
| ethyl | CCc1cccc(C(=O)Cc2ccccc2)c1 | CCc1cccc(C(=[OH+])Cc2ccccc2)c1 | 899 |
| isopropyl | CC(C)c1cccc(C(=O)Cc2ccccc2)c1 | CC(C)c1cccc(C(=[OH+])Cc2ccccc2)c1 | 899 |
| aminomethyl | NCc1cccc(C(=O)Cc2ccccc2)c1 | NCc1cccc(C(=[OH+])Cc2ccccc2)c1 | 900 |
| hydroxymethyl | O=C(Cc1ccccc1)c1cccc(CO)c1 | OCc1cccc(C(=[OH+])Cc2ccccc2)c1 | 901 |
| cyclopropyl | O=C(Cc1ccccc1)c1cccc(C2CC2)c1 | [OH+]=C(Cc1ccccc1)c1cccc(C2CC2)c1 | 902 |